Conformers, computed (gas phase, atoms numbered as in the SMILES, hydrogens last, machine-learned potential, ±0.4 kJ/mol):

**CC[C@@H]1C=C1c1ccc([N+](=O)[O-])cc1**

| conformer | shape | relative energy (kJ/mol) |
| --- | --- | --- |
| 1 | C1-C2-C3-C4 32°; C4-C5-C6-C7 -178°; C8-C9-N10-O11 -180° | 0.0 |
| 2 | C1-C2-C3-C4 149°; C4-C5-C6-C7 -6°; C8-C9-N10-O11 -179° | 0.4 |
| 3 | C1-C2-C3-C4 -84°; C4-C5-C6-C7 2°; C8-C9-N10-O11 0° | 0.5 |

**C=C(C)C[C@@](N)(C#N)c1ccc(C#N)cc1**

| conformer | shape | relative energy (kJ/mol) |
| --- | --- | --- |
| 1 | C1-C2-C4-C5 92°; C2-C4-C5-N6 -59°; C4-C5-N6-H24 56°; C4-C5-C9-C10 83° | 0.0 |
| 2 | C1-C2-C4-C5 -105°; C2-C4-C5-N6 172°; C4-C5-N6-H24 58°; C4-C5-C9-C10 75° | 4.5 |
| 3 | C1-C2-C4-C5 3°; C2-C4-C5-N6 179°; C4-C5-N6-H24 -179°; C4-C5-C9-C10 59° | 12.2 |
| 4 | C1-C2-C4-C5 -92°; C2-C4-C5-N6 61°; C4-C5-N6-H24 -43°; C4-C5-C9-C10 113° | 13.0 |

**COc1ccc(C(N)=O)c2c1CSCC2**

| conformer | shape | relative energy (kJ/mol) |
| --- | --- | --- |
| 1 | C1-O2-C3-C4 -1°; C5-C6-C7-N8 -40°; C6-C7-N8-H21 -21° | 0.0 |
| 2 | C1-O2-C3-C4 0°; C5-C6-C7-N8 45°; C6-C7-N8-H21 175° | 0.9 |
| 3 | C1-O2-C3-C4 0°; C5-C6-C7-N8 -134°; C6-C7-N8-H21 170° | 5.4 |
| 4 | C1-O2-C3-C4 -3°; C5-C6-C7-N8 134°; C6-C7-N8-H21 -169° | 6.9 |

**C=C[C@@H](CC(=O)O)C[C@@H](C=C)c1ccco1**

| conformer | shape | relative energy (kJ/mol) |
| --- | --- | --- |
| 1 | C1-C2-C3-C4 120°; C2-C3-C4-C5 77°; C3-C4-C5-O6 102°; C4-C5-O7-H23 179°; C2-C3-C8-C9 178° | 0.0 |
| 2 | C1-C2-C3-C4 115°; C2-C3-C4-C5 -170°; C3-C4-C5-O6 18°; C4-C5-O7-H23 -177°; C2-C3-C8-C9 57° | 2.4 |
| 3 | C1-C2-C3-C4 119°; C2-C3-C4-C5 -54°; C3-C4-C5-O6 119°; C4-C5-O7-H23 178°; C2-C3-C8-C9 178° | 3.4 |
| 4 | C1-C2-C3-C4 112°; C2-C3-C4-C5 -68°; C3-C4-C5-O6 -38°; C4-C5-O7-H23 178°; C2-C3-C8-C9 63° | 3.9 |
| 5 | C1-C2-C3-C4 -126°; C2-C3-C4-C5 68°; C3-C4-C5-O6 76°; C4-C5-O7-H23 178°; C2-C3-C8-C9 180° | 4.7 |

**C=C[C@@H](CC(=O)O)C[C@H](C=C)c1ccco1**

| conformer | shape | relative energy (kJ/mol) |
| --- | --- | --- |
| 1 | C1-C2-C3-C4 116°; C2-C3-C4-C5 63°; C3-C4-C5-O6 -6°; C4-C5-O7-H23 179°; C2-C3-C8-C9 64° | 0.0 |
| 2 | C1-C2-C3-C4 108°; C2-C3-C4-C5 -72°; C3-C4-C5-O6 -29°; C4-C5-O7-H23 177°; C2-C3-C8-C9 151° | 4.5 |
| 3 | C1-C2-C3-C4 103°; C2-C3-C4-C5 -69°; C3-C4-C5-O6 -35°; C4-C5-O7-H23 178°; C2-C3-C8-C9 58° | 5.4 |
| 4 | C1-C2-C3-C4 122°; C2-C3-C4-C5 -174°; C3-C4-C5-O6 24°; C4-C5-O7-H23 -177°; C2-C3-C8-C9 -79° | 5.8 |
| 5 | C1-C2-C3-C4 116°; C2-C3-C4-C5 -70°; C3-C4-C5-O6 -34°; C4-C5-O7-H23 178°; C2-C3-C8-C9 -76° | 7.5 |

**CO/C=C/C=O**

| conformer | shape | relative energy (kJ/mol) |
| --- | --- | --- |
| 1 | C1-O2-C3-C4 0°; C3-C4-C5-O6 -180° | 0.0 |
| 2 | C1-O2-C3-C4 0°; C3-C4-C5-O6 0° | 7.8 |
| 3 | C1-O2-C3-C4 178°; C3-C4-C5-O6 180° | 10.1 |
| 4 | C1-O2-C3-C4 -180°; C3-C4-C5-O6 -1° | 15.2 |